**Tautomeric equilibria, computed (gas phase, 298.15 K, from a machine-learned potential, ±0.03 eV)**

tautomer A: tautomer B; ΔH (A to B) (eV); ΔG (A to B) (eV)
COC(=O)Cc1cccc(P(=O)(O)O)c1: COC(O)=Cc1cccc(P(=O)(O)O)c1; 1.018; 1.037
C=C(C)C(=O)CCC(=O)c1ccc(OC)cc1: C=C(C)C(O)=CCC(=O)c1ccc(OC)cc1; 0.338; 0.374
C=C(C)C(=O)CCC(=O)c1ccc(OC)cc1: COc1ccc(C(=O)C=CC(O)=C(C)C)cc1; 0.350; 0.333
C=C(C)C(=O)CCC(=O)c1ccc(OC)cc1: C=C(C)C(O)=CC=C(O)c1ccc(OC)cc1; 0.694; 0.712
C=C(C)C(=O)CCC(=O)c1ccc(OC)cc1: COc1ccc(C(=O)C=CC(=O)C(C)C)cc1; 0.119; 0.090